## Enthalpies of homolysis of O=C1CC(S)CN1C(F)(F)F, calculated (gas phase, 298.15 K, from a machine-learned potential, ±0.5 kcal/mol)

bond	radicals formed	enthalpy of homolysis (kcal/mol)
C-F	O=C1CC(S)CN1[C](F)F + fluorine atom ([F])	124.7
C-N	O=C1CC(S)C[N]1 + F[C](F)F	101.3
C-H	O=C1[CH]C(S)CN1C(F)(F)F + hydrogen atom ([H])	94.1
C-H	O=C1CC(S)[CH]N1C(F)(F)F + hydrogen atom ([H])	94.0
C-H	O=C1C[C](S)CN1C(F)(F)F + hydrogen atom ([H])	92.8
S-H	O=C1CC([S])CN1C(F)(F)F + hydrogen atom ([H])	88.0
C-S	O=C1C[CH]CN1C(F)(F)F + sulfanyl radical ([SH])	72.0